# Acidities, computed (gas phase, 298.15 K, ±0.5 kcal/mol)

## OB(O)CC(O)O

{"ion_formed": "[O-]B(O)CC(O)O", "atom": "O", "deprotonation_enthalpy_kcal_per_mol": 345.9}

## COC(=O)C(C)CCN

{"ion_formed": "COC(=O)[C-](C)CCN", "atom": "C", "deprotonation_enthalpy_kcal_per_mol": 368.3}
{"ion_formed": "COC(=O)C(C)CC[NH-]", "atom": "N", "deprotonation_enthalpy_kcal_per_mol": 391.9}